**Computed enthalpies of homolysis of COc1csc(Cl)n1 (isolated molecules, 298.15 K, ±1.9 kJ/mol)**

bond  radicals formed                         enthalpy of homolysis (kJ/mol)
C-O   methyl radical, [CH3] + [O]c1csc(Cl)n1  255
C-O   methoxy radical, C[O] + Clc1n[c]cs1     440
C-Cl  COc1cs[c]n1 + chlorine atom, [Cl]       392
C-H   [CH2]Oc1csc(Cl)n1 + hydrogen atom, [H]  412
C-H   COc1[c]sc(Cl)n1 + hydrogen atom, [H]    500